Bond dissociation enthalpy by substituent, computed (gas phase, 298.15 K, from a machine-learned potential, ±0.6 kcal/mol)

substituent,molecule,product,bond dissociation enthalpy (kcal/mol)
4-chlorophenyl,C=CC(OC(=O)CCCO)c1ccc(Cl)cc1,[CH]=C + O=C(CCCO)O[CH]c1ccc(Cl)cc1,88.6
dimethylamino,C=CC(OC(=O)CCCO)N(C)C,[CH]=C + CN(C)[CH]OC(=O)CCCO,97.9
nitro,C=CC(OC(=O)CCCO)[N+](=O)[O-],[CH]=C + O=C(CCCO)O[CH][N+](=O)[O-],100.6
cyclopropyl,C=CC(OC(=O)CCCO)C1CC1,[CH]=C + O=C(CCCO)O[CH]C1CC1,98.2
H,C=CCOC(=O)CCCO,[CH]=C + [CH2]OC(=O)CCCO,99.6

substituent,molecule,product,bond dissociation enthalpy (kcal/mol)
cyclopropyl,NC(=O)CNc1cccc(C2CC2)c1,NC(=O)CNc1[c]c(C2CC2)ccc1 + [H],112.8
trifluoromethyl,NC(=O)CNc1cccc(C(F)(F)F)c1,NC(=O)CNc1[c]c(C(F)(F)F)ccc1 + [H],114.6
cyano,N#Cc1cccc(NCC(N)=O)c1,N#Cc1[c]c(NCC(N)=O)ccc1 + [H],114.5
vinyl,C=Cc1cccc(NCC(N)=O)c1,C=Cc1[c]c(NCC(N)=O)ccc1 + [H],112.6
carbamoyl,NC(=O)CNc1cccc(C(N)=O)c1,NC(=O)CNc1[c]c(C(N)=O)ccc1 + [H],110.2